## Acidities, calculated (isolated molecules, 298.15 K, from a machine-learned potential, ±1.8 kJ/mol)

### Oc1cscc1Cl

| ion formed | atom | deprotonation enthalpy (kJ/mol) |
| --- | --- | --- |
| [O-]c1cscc1Cl | O | 1441 |

### Sc1ccsc1

| ion formed | atom | deprotonation enthalpy (kJ/mol) |
| --- | --- | --- |
| [S-]c1ccsc1 | S | 1420 |